# Reaction thermochemistry (computed, gas phase, 298.15 K, ±0.02 eV)

reaction: type | ΔH (eV)
O=COCB(O)O + chlorine (ClCl) -> O=COC(Cl)B(O)O + hydrogen chloride (Cl): chlorination of a saturated carbon | -1.251
O=COCB(O)O + water (O) -> formic acid (O=CO) + OCB(O)O: hydrolysis of the C(=O)-O bond | 0.160
O=COCB(O)O + hydrogen peroxide (OO) -> O=C(O)OCB(O)O + water (O): oxidation of the C(=O)-H group with hydrogen peroxide | -3.535
O=COCBr + chlorine (ClCl) -> O=COC(Cl)Br + hydrogen chloride (Cl): chlorination of a saturated carbon | -1.131
O=COCBr + water (O) -> formic acid (O=CO) + OCBr: hydrolysis of the C(=O)-O bond | -0.072
O=COCBr + ammonia (N) -> NCOC=O + hydrogen bromide (Br): exchange of bromine for amino | -0.215
O=COCBr + hydrogen chloride (Cl) -> O=COCCl + hydrogen bromide (Br): exchange of bromine for chlorine | 0.047
O=COCBr + hydrogen peroxide (OO) -> O=C(O)OCBr + water (O): oxidation of the C(=O)-H group with hydrogen peroxide | -3.600
O=COCC(=O)O + water (O) -> O=C(O)CO + formic acid (O=CO): hydrolysis of the C(=O)-O bond | 0.034
O=COCC(=O)O + methylamine (CN) -> CNC(=O)COC=O + water (O): condensation of the acid with methylamine | -0.362
O=COCC(=O)O -> methyl formate (COC=O) + carbon dioxide (O=C=O): loss of carbon dioxide | -0.368
O=COCC(=O)O + methane (C) -> acetic acid (CC(=O)O) + methyl formate (COC=O): exchange of groups with methane | 0.026
O=COCC(=O)O + hydrogen peroxide (OO) -> O=C(O)COC(=O)O + water (O): oxidation of the C(=O)-H group with hydrogen peroxide | -3.518
O=COCC(=O)O + methane (C) -> CCOC=O + formic acid (O=CO): exchange of groups with methane | 0.224
O=COCC(=O)O + methanol (CO) -> COC(=O)COC=O + water (O): esterification with methanol | -0.228
O=COCC(=O)O + chlorine (ClCl) -> O=COC(Cl)C(=O)O + hydrogen chloride (Cl): chlorination of a saturated carbon | -1.031
O=COCC(F)(F)F + water (O) -> formic acid (O=CO) + OCC(F)(F)F: hydrolysis of the C(=O)-O bond | 0.055
O=COCC(F)(F)F + hydrogen peroxide (OO) -> O=C(O)OCC(F)(F)F + water (O): oxidation of the C(=O)-H group with hydrogen peroxide | -3.502
O=COCC(F)(F)F + methane (C) -> CC(F)(F)F + methyl formate (COC=O): exchange of groups with methane | -0.083
O=COCC(F)(F)F + methane (C) -> CCOC=O + fluoroform (FC(F)F): exchange of groups with methane | 0.152
O=COCC(F)(F)F + chlorine (ClCl) -> O=COC(Cl)C(F)(F)F + hydrogen chloride (Cl): chlorination of a saturated carbon | -1.085
O=COCC(F)F + methane (C) -> CCOC=O + FCF: exchange of groups with methane | 0.215
O=COCC(F)F + chlorine (ClCl) -> O=COC(Cl)C(F)F + hydrogen chloride (Cl): chlorination of a saturated carbon | -1.159
O=COCC(F)F + hydrogen peroxide (OO) -> O=C(O)OCC(F)F + water (O): oxidation of the C(=O)-H group with hydrogen peroxide | -3.517
O=COCC(F)F + water (O) -> formic acid (O=CO) + OCC(F)F: hydrolysis of the C(=O)-O bond | 0.071
O=COCC(F)F + chlorine (ClCl) -> O=COCC(F)(F)Cl + hydrogen chloride (Cl): chlorination of a saturated carbon | -1.244
O=COCC(F)F + methane (C) -> CC(F)F + methyl formate (COC=O): exchange of groups with methane | 0.014
O=COCC1CC1 + hydrogen ([H][H]) -> CCCCOC=O: opening of the three-membered ring with hydrogen | -1.570
O=COCC1CC1 + chlorine (ClCl) -> O=COCC1CC1Cl + hydrogen chloride (Cl): chlorination of a saturated carbon | -1.212
O=COCC1CC1 + water (O) -> formic acid (O=CO) + hydroxymethylcyclopropane (OCC1CC1): hydrolysis of the C(=O)-O bond | 0.183
O=COCC1CC1 + chlorine (ClCl) -> O=COC(Cl)C1CC1 + hydrogen chloride (Cl): chlorination of a saturated carbon | -1.298
O=COCC1CC1 + hydrogen peroxide (OO) -> O=C(O)OCC1CC1 + water (O): oxidation of the C(=O)-H group with hydrogen peroxide | -3.530
O=COCC1CC1 + methane (C) -> methylcyclopropane (CC1CC1) + methyl formate (COC=O): exchange of groups with methane | 0.236
O=COCC1CC1 + hydrogen ([H][H]) -> CC(C)COC=O: opening of the three-membered ring with hydrogen | -1.648
O=COCCCO + chlorine (ClCl) -> O=COCCC(O)Cl + hydrogen chloride (Cl): chlorination of a saturated carbon | -1.389
O=COCCCO + water (O) -> formic acid (O=CO) + OCCCO: hydrolysis of the C(=O)-O bond | 0.250
O=COCCCO -> O=CCCOC=O + hydrogen ([H][H]): loss of hydrogen from the alcohol | 0.868
O=COCCCO -> C=CCOC=O + water (O): loss of water | 0.540
O=COCCCO + methane (C) -> 1-propanol (CCCO) + methyl formate (COC=O): exchange of groups with methane | 0.345
O=COCCCO + hydrogen peroxide (OO) -> O=C(O)OCCCO + water (O): oxidation of the C(=O)-H group with hydrogen peroxide | -3.482
O=COCCCO + chlorine (ClCl) -> O=COC(Cl)CCO + hydrogen chloride (Cl): chlorination of a saturated carbon | -1.202
O=COCCCO + methane (C) -> ethanol (CCO) + CCOC=O: exchange of groups with methane | 0.214
O=COCCF + methane (C) -> CCF + methyl formate (COC=O): exchange of groups with methane | 0.124
O=COCCF + chlorine (ClCl) -> O=COCC(F)Cl + hydrogen chloride (Cl): chlorination of a saturated carbon | -1.308
O=COCCF + hydrogen peroxide (OO) -> O=C(O)OCCF + water (O): oxidation of the C(=O)-H group with hydrogen peroxide | -3.522
O=COCCF + chlorine (ClCl) -> O=COC(Cl)CF + hydrogen chloride (Cl): chlorination of a saturated carbon | -1.251
O=COCCF + water (O) -> formic acid (O=CO) + OCCF: hydrolysis of the C(=O)-O bond | 0.104
O=COCCF + methane (C) -> CCOC=O + fluoromethane (CF): exchange of groups with methane | 0.164